Computed effects of one substituent (gas phase, 298.15 K, ±0.03 eV):

**Addition of hydrogen cyanide to the carbonyl group with C#N**

substituent    molecule                        product                             reaction enthalpy (eV)
phenyl         C=C(C)CC(=O)CC(O)c1ccccc1       C=C(C)CC(O)(C#N)CC(O)c1ccccc1       -0.409
H              C=C(C)CC(=O)CCO                 C=C(C)CC(O)(C#N)CCO                 -0.440
4-cyanophenyl  C=C(C)CC(=O)CC(O)c1ccc(C#N)cc1  C=C(C)CC(O)(C#N)CC(O)c1ccc(C#N)cc1  -0.471
methoxy        C=C(C)CC(=O)CC(O)OC             C=C(C)CC(O)(C#N)CC(O)OC             -0.512
hydroxymethyl  C=C(C)CC(=O)CC(O)CO             C=C(C)CC(O)(C#N)CC(O)CO             -0.439
cyclopropyl    C=C(C)CC(=O)CC(O)C1CC1          C=C(C)CC(O)(C#N)CC(O)C1CC1          -0.484

**Proton affinity**

substituent       molecule                 product                      proton affinity (eV)
allyl             C=CCCNC(=O)CS(C)=O       C=CCCNC(=[OH+])CS(C)=O       9.514
acetamido         CC(=O)NCNC(=O)CS(C)=O    CC(=O)NCNC(=[OH+])CS(C)=O    9.787
H                 CNC(=O)CS(C)=O           CNC(=[OH+])CS(C)=O           9.404
methoxycarbonyl   COC(=O)CNC(=O)CS(C)=O    COC(=O)CNC(=[OH+])CS(C)=O    9.360
carboxymethyl     CS(=O)CC(=O)NCCC(=O)O    CS(=O)CC(=[OH+])NCCC(=O)O    9.537
ethyl             CCCNC(=O)CS(C)=O         CCCNC(=[OH+])CS(C)=O         9.477
isopropenyl       C=C(C)CNC(=O)CS(C)=O     C=C(C)CNC(=[OH+])CS(C)=O     9.477
trifluoromethoxy  CS(=O)CC(=O)NCOC(F)(F)F  CS(=O)CC(=[OH+])NCOC(F)(F)F  8.912

substituent  molecule                              product                                   proton affinity (eV)
carbamoyl    CC(=O)Nc1cccc(C(=O)OCC(N)=O)c1        CC(=O)Nc1cccc(C(=[OH+])OCC(N)=O)c1        9.030
H            COC(=O)c1cccc(NC(C)=O)c1              COC(=[OH+])c1cccc(NC(C)=O)c1              9.001
vinyl        C=CCOC(=O)c1cccc(NC(C)=O)c1           C=CCOC(=[OH+])c1cccc(NC(C)=O)c1           9.088
isopropyl    CC(=O)Nc1cccc(C(=O)OCC(C)C)c1         CC(=O)Nc1cccc(C(=[OH+])OCC(C)C)c1         9.124
nitro        CC(=O)Nc1cccc(C(=O)OC[N+](=O)[O-])c1  CC(=O)Nc1cccc(C(=[OH+])OC[N+](=O)[O-])c1  8.548
methylthio   CSCOC(=O)c1cccc(NC(C)=O)c1            CSCOC(=[OH+])c1cccc(NC(C)=O)c1            9.084
tert-butyl   CC(=O)Nc1cccc(C(=O)OCC(C)(C)C)c1      CC(=O)Nc1cccc(C(=[OH+])OCC(C)(C)C)c1      9.153
hydroxy      CC(=O)Nc1cccc(C(=O)OCO)c1             CC(=O)Nc1cccc(C(=[OH+])OCO)c1             8.928